Reaction energies, computed (isolated molecules, 298.15 K, from a machine-learned potential, ±2 kJ/mol)

reaction: type, heat of reaction (kJ/mol)
C#CCNCC1CC1 + [H][H] → C=CCNCC1CC1: hydrogenation of the C#C bond to C=C, -170
C#CCNCC1CC1 + C → C#CCNC + CC1CC1: exchange of groups with methane, 22
C#CCNCC1CC1 + ClCl → C#CCNCC1CC1Cl + Cl: chlorination of a saturated carbon, -118
C#CCNCC1CC1 + [H][H] → C#CCNCC(C)C: opening of the three-membered ring with hydrogen, -156
C#CCNCC1CC1 + C → C#C + CCNCC1CC1: exchange of groups with methane, 25
C#CCNCC1CC1 + [H][H] → C#CCNCCCC: opening of the three-membered ring with hydrogen, -148
C#CCNCC1CC1 + ClCl → C#CCNCC1(Cl)CC1 + Cl: chlorination of a saturated carbon, -126
COC(O)C=CCF + O → COC(O)C(O)CCF: addition of water to the C=C bond, -65
COC(O)C=CCF + [H][H] → COC(O)CCCF: hydrogenation of the C=C bond, -130
COC(O)C=CCF + O → COC(O)CC(O)CF: addition of water to the C=C bond, -60
COC(O)C=CCF → COC(=O)C=CCF + [H][H]: loss of hydrogen from the alcohol, -3
COC(O)C=CCF + C → CC=CC(O)OC + CF: exchange of groups with methane, 19
COC(O)C=CCF + ClCl → OC(C=CCF)OCCl + Cl: chlorination of a saturated carbon, -133
COC(O)C=CCF + C=CC=C → COC(O)C1CC=CCC1CF: Diels-Alder reaction with 1,3-butadiene, -170
COC(O)C=CCF + ClCl → COC(O)(Cl)C=CCF + Cl: chlorination of a saturated carbon, -136
CC(=O)CCSCCO + ClCl → CC(=O)CCSC(Cl)CO + Cl: chlorination of a saturated carbon, -126
CC(=O)CCSCCO + C → CCSCCC(C)=O + CO: exchange of groups with methane, 34
CC(=O)CCSCCO → CC(=O)CCSCC=O + [H][H]: loss of hydrogen from the alcohol, 77
CC(=O)CCSCCO + [H][H] → CC(O)CCSCCO: hydrogenation of the C=O bond, -52
CC(=O)CCSCCO + CN → CN=C(C)CCSCCO + O: imine formation with methylamine, -12
CC(=O)CCSCCO + CO → COC(C)(O)CCSCCO: addition of methanol to the carbonyl group, -32
CC(=O)CCSCCO + ClCl → CC(=O)CC(Cl)SCCO + Cl: chlorination of a saturated carbon, -117
CC(=O)CCSCCO + NO → CC(CCSCCO)=NO + O: oxime formation, -48